Relaxed molecules, computed positions (Å). Atoms in the order of the SMILES, hydrogens last

# C=C[C@H](N/C=C\CO)C(F)F

22
C=C[C@H](N/C=C\CO)C(F)F
C -1.698 -0.258 -2.337
C -2.147 -0.522 -1.113
C -1.444 -0.117 0.152
N -0.107 0.360 -0.085
C 0.504 1.178 0.844
C 1.823 1.228 1.089
C 2.800 0.294 0.440
O 2.652 0.223 -0.982
C -1.437 -1.263 1.155
F -2.710 -1.636 1.454
F -0.813 -2.347 0.627
H -2.255 -0.572 -3.206
H -0.775 0.282 -2.495
H -3.077 -1.060 -0.978
H -2.009 0.688 0.633
H 0.507 -0.271 -0.579
H -0.173 1.856 1.353
H 2.188 1.975 1.777
H 3.821 0.573 0.701
H 2.642 -0.732 0.780
H 2.639 1.125 -1.312
H -0.928 -1.002 2.083

Bonds of each atom but hydrogen, with their lengths:
C1: C2 1.330, H12 1.079, H13 1.081
C2: C1 1.330, C3 1.503, H14 1.083
C3: C2 1.503, N4 1.439, C9 1.523, H15 1.095
N4: C3 1.439, C5 1.380, H16 1.010
C5: N4 1.380, C6 1.342, H17 1.085
C6: C5 1.342, C7 1.499, H18 1.079
C7: C6 1.499, O8 1.431, H19 1.090, H20 1.092
O8: C7 1.431, H21 0.961
C9: C3 1.523, F10 1.360, F11 1.358, H22 1.090
F10: C9 1.360
F11: C9 1.358

Double bonds: C1=C2, C5=C6

Angles: C1–C2–C3 124°, C2–C3–N4 113°, C2–C3–C9 111°, N4–C3–C9 111°, C3–N4–C5 120°, N4–C5–C6 125°, C5–C6–C7 123°, C6–C7–O8 113°, C3–C9–F10 110°, C3–C9–F11 110°, F10–C9–F11 107°

# COCC/N=C(\CC(F)F)OC

25
COCC/N=C(\CC(F)F)OC
C 2.412 -0.372 -2.336
O 1.471 0.183 -1.447
C 2.087 0.667 -0.272
C 1.010 1.140 0.677
N 0.254 0.018 1.195
C -0.824 -0.334 0.639
C -1.542 0.244 -0.550
C -2.808 0.947 -0.133
F -3.453 1.414 -1.234
F -2.503 2.030 0.635
O -1.538 -1.380 1.117
C -0.997 -2.017 2.274
H 3.151 0.372 -2.645
H 1.869 -0.719 -3.210
H 2.934 -1.216 -1.877
H 2.761 1.496 -0.517
H 2.674 -0.130 0.200
H 1.493 1.630 1.522
H 0.390 1.888 0.176
H -0.914 0.937 -1.100
H -1.813 -0.575 -1.214
H -3.498 0.322 0.429
H -1.699 -2.805 2.521
H -0.905 -1.307 3.092
H -0.015 -2.429 2.056

Bonds of each atom but hydrogen, with their lengths:
C1: O2 1.408, H13 1.093, H14 1.086, H15 1.093
O2: C1 1.408, C3 1.412
C3: O2 1.412, C4 1.511, H16 1.096, H17 1.097
C4: C3 1.511, N5 1.449, H18 1.090, H19 1.093
N5: C4 1.449, C6 1.263
C6: N5 1.263, C7 1.504, O11 1.354
C7: C6 1.504, C8 1.507, H20 1.085, H21 1.089
C8: C7 1.507, F9 1.359, F10 1.362, H22 1.087
F9: C8 1.359
F10: C8 1.362
O11: C6 1.354, C12 1.427
C12: O11 1.427, H23 1.084, H24 1.087, H25 1.087

Double bond: N5=C6

Angles: C1–O2–C3 112°, O2–C3–C4 109°, C3–C4–N5 111°, C4–N5–C6 120°, N5–C6–C7 130°, N5–C6–O11 121°, C7–C6–O11 109°, C6–C7–C8 111°, C7–C8–F9 110°, C7–C8–F10 110°, F9–C8–F10 107°, C6–O11–C12 116°